Calculated positions (nm) and forces (kJ/mol/nm, ±9), one bond to hydrogen stretched or pressed. Atoms in the order of the SMILES, hydrogens last

molecule	bond	relaxed length (nm)	length (nm)	force on H, away from its neighbour (kJ/mol/nm)	energy above the relaxed shape (kJ/mol)
C=CCCC(=O)O[C@@H](C=C)C(N)=O	C2–H16	0.1086	0.1196	-2627	15.9

C=CCCC(=O)O[C@@H](C=C)C(N)=O:

atom x y z Fx Fy Fz
C1 -0.1815 0.1286 -0.1708 -128 -83 16
C2 -0.1897 -0.0044 -0.1773 -2119 -1016 413
C3 -0.0749 -0.0946 -0.2098 -70 -59 -17
C4 -0.0550 -0.2048 -0.1059 -5 0 28
C5 -0.0227 -0.1562 0.0332 -8 -24 -4
O6 -0.0619 -0.2071 0.1347 13 15 -21
O7 0.0602 -0.0491 0.0303 -22 -12 1
C8 0.1074 -0.0043 0.1576 18 -18 22
C9 0.2359 0.0703 0.1386 19 23 -15
C10 0.2993 0.0849 0.0226 -3 2 26
C11 0.0079 0.0860 0.2307 14 5 17
N12 -0.0953 0.1328 0.1577 -15 6 1
O13 0.0283 0.1144 0.3470 -7 -4 -16
H14 -0.0877 0.1796 -0.1887 12 -17 -2
H15 -0.2681 0.1894 -0.1490 5 10 0
H16 -0.2950 -0.0573 -0.1570 2315 1160 -443
H17 0.0163 -0.0358 -0.2206 -27 10 16
H18 -0.0939 -0.1430 -0.3059 5 2 13
H19 0.0278 -0.2692 -0.1363 5 -7 -1
H20 -0.1435 -0.2675 -0.0972 10 12 -6
H21 0.1221 -0.0903 0.2230 -7 18 -13
H22 0.2745 0.1142 0.2297 -4 -10 -8
H23 0.3917 0.1406 0.0177 -13 -8 -2
H24 0.2610 0.0419 -0.0686 1 0 -3
H25 -0.1101 0.1054 0.0622 -1 2 6
H26 -0.1628 0.1908 0.2041 9 -7 -9